Bond dissociation enthalpies (computed, gas phase, 298.15 K, ±0.02 eV):

**NCC1CCN1**

| bond | radicals formed | bond dissociation enthalpy (eV) |
| --- | --- | --- |
| C-C | [CH2]N + [CH]1CCN1 | 3.516 |
| C-N | amino radical ([NH2]) + [CH2]C1CCN1 | 3.739 |
| C-H | N[CH]C1CCN1 + hydrogen atom ([H]) | 3.891 |
| C-H | NC[C]1CCN1 + hydrogen atom ([H]) | 4.077 |
| C-H | NCC1C[CH]N1 + hydrogen atom ([H]) | 4.093 |
| N-H | NCC1CC[N]1 + hydrogen atom ([H]) | 4.098 |
| N-H | [NH]CC1CCN1 + hydrogen atom ([H]) | 4.340 |
| C-H | NCC1[CH]CN1 + hydrogen atom ([H]) | 4.411 |

**Cc1cc([N+](=O)[O-])no1**

| bond | radicals formed | bond dissociation enthalpy (eV) |
| --- | --- | --- |
| C-N | Cc1c[c]no1 + O=[N+][O-] | 2.999 |
| C-H | [CH2]c1cc([N+](=O)[O-])no1 + hydrogen atom ([H]) | 3.941 |
| C-C | methyl radical ([CH3]) + O=[N+]([O-])c1c[c]on1 | 4.976 |
| C-H | Cc1[c]c([N+](=O)[O-])no1 + hydrogen atom ([H]) | 5.361 |

**C=CC(C=O)OC=N**

| bond | radicals formed | bond dissociation enthalpy (eV) |
| --- | --- | --- |
| C-O | C=C[CH]C=O + N=C[O] | 2.604 |
| C-C | C=C[CH]OC=N + formyl radical ([CH]=O) | 2.834 |
| C-H | C=C[C](C=O)OC=N + hydrogen atom ([H]) | 3.406 |
| C-C | vinyl radical ([CH]=C) + N=CO[CH]C=O | 3.829 |
| C-H | C=CC([C]=O)OC=N + hydrogen atom ([H]) | 3.891 |
| C-O | C=CC([O])C=O + [CH]=N | 4.246 |
| N-H | C=CC(C=O)OC=[N] + hydrogen atom ([H]) | 4.346 |
| C-H | C=CC(C=O)O[C]=N + hydrogen atom ([H]) | 4.398 |
| C-H | C=[C]C(C=O)OC=N + hydrogen atom ([H]) | 4.793 |
| C-H | [CH]=CC(C=O)OC=N + hydrogen atom ([H]) | 4.837 |

**CC(O)=CS(C)=O**

| bond | radicals formed | bond dissociation enthalpy (eV) |
| --- | --- | --- |
| C-S | CC(O)=C[S]=O + methyl radical ([CH3]) | 2.169 |
| C-S | [CH]=C(C)O + C[S]=O | 3.173 |
| O-H | CC([O])=CS(C)=O + hydrogen atom ([H]) | 3.937 |
| C-H | [CH2]C(O)=CS(C)=O + hydrogen atom ([H]) | 3.966 |
| C-C | methyl radical ([CH3]) + CS(=O)C=[C]O | 4.354 |
| C-H | [CH2]S(=O)C=C(C)O + hydrogen atom ([H]) | 4.455 |
| C-H | CC(O)=[C]S(C)=O + hydrogen atom ([H]) | 4.937 |
| C-O | C[C]=CS(C)=O + hydroxyl radical ([OH]) | 4.947 |